Enthalpies of isomers of C11H10N2O (calculated, gas phase, 298.15 K, ±0.6 kcal/mol)

| isomer | relative enthalpy (kcal/mol) |
| --- | --- |
| CC#C[C@@H]1C(=O)N[C@@H]1c1ccncc1 | 34.3 |
| N#C[C@@H]1NC(=O)[C@H]1Cc1ccccc1 | 0.3 |
| Cc1ccc([C@@H]2C(=O)N[C@H]2C#N)cc1 | 0.0 |